Relaxed molecules, calculated positions (bohr). Atoms in the order of the SMILES, hydrogens last

C=C[C@@H](OC(=O)C[S@@](C)=O)C(=C)C

atom x y z
C1 1.342 -0.835 -4.039
C2 -0.769 -1.804 -3.078
C3 -1.992 -0.977 -0.650
O4 -0.490 0.915 0.581
C5 1.146 0.105 2.324
O6 1.463 -2.068 2.926
C7 2.567 2.285 3.467
S8 5.701 2.704 2.094
C9 7.009 -0.301 2.953
O10 5.399 2.697 -0.685
C11 -4.623 0.052 -1.052
C12 -5.278 2.399 -0.418
C13 -6.460 -1.781 -2.196
H14 2.078 -1.557 -5.801
H15 2.392 0.653 -3.110
H16 -1.743 -3.317 -4.051
H17 -2.109 -2.609 0.611
H18 1.600 4.066 3.127
H19 2.830 1.972 5.484
H20 7.052 -0.461 5.002
H21 5.893 -1.811 2.125
H22 8.921 -0.301 2.202
H23 -7.191 3.047 -0.717
H24 -3.938 3.707 0.386
H25 -6.467 -3.567 -1.163
H26 -5.971 -2.205 -4.151
H27 -8.360 -1.003 -2.165

CP(C)(=O)C/C=C/CBr

atom x y z
C1 5.226 -1.684 -1.961
P2 2.005 -2.029 -0.918
C3 2.115 -1.720 2.465
O4 0.754 -4.354 -1.821
C5 0.434 0.833 -2.006
C6 -2.258 0.830 -1.161
C7 -3.225 2.501 0.461
C8 -5.869 2.374 1.371
Br9 -5.917 1.545 4.988
H10 6.066 0.063 -1.270
H11 5.265 -1.703 -4.016
H12 6.317 -3.285 -1.271
H13 0.191 -1.690 3.195
H14 3.084 0.004 3.036
H15 3.097 -3.352 3.243
H16 0.564 0.797 -4.067
H17 1.437 2.498 -1.314
H18 -3.427 -0.702 -1.857
H19 -2.062 4.013 1.208
H20 -6.941 0.895 0.443
H21 -6.857 4.164 1.247

O=[N+]([O-])c1ccc(-c2ccon2)cc1

atom x y z
O1 -3.350 -0.393 7.781
N2 -4.368 -0.652 5.723
O3 -6.612 -1.092 5.406
C4 -2.774 -0.418 3.466
C5 -3.874 -0.695 1.102
C6 -2.361 -0.475 -1.022
C7 0.226 0.016 -0.776
C8 1.825 0.251 -3.030
C9 4.469 0.750 -3.176
C10 4.931 0.761 -5.687
O11 2.802 0.313 -6.987
N12 0.838 -0.008 -5.293
C13 1.273 0.285 1.629
C14 -0.223 0.070 3.771
H15 -5.871 -1.073 0.957
H16 -3.164 -0.678 -2.885
H17 5.797 1.055 -1.673
H18 6.609 1.046 -6.798
H19 3.268 0.663 1.842
H20 0.553 0.271 5.647

C=C(S)/C=C/COC

atom x y z
C1 1.894 -3.453 5.055
C2 2.343 -2.921 2.617
S3 5.020 -4.314 1.170
C4 0.779 -1.117 1.231
C5 1.265 -0.217 -1.077
C6 -0.379 1.635 -2.423
O7 -2.513 2.236 -0.966
C8 -4.066 4.007 -2.205
H9 0.394 -2.490 6.053
H10 3.023 -4.814 6.075
H11 3.902 -4.903 -1.021
H12 -0.903 -0.483 2.205
H13 2.959 -0.785 -2.076
H14 0.714 3.352 -2.838
H15 -0.962 0.845 -4.253
H16 -5.674 4.372 -0.986
H17 -4.739 3.270 -4.017
H18 -3.054 5.778 -2.547